# Electron affinities of radicals, calculated (isolated molecules, 298.15 K, ±0.5 kcal/mol)

radical             anion                electron affinity (kcal/mol)
[NH]CC(CCl)CC1CCC1  [NH-]CC(CCl)CC1CCC1  26.8
C=CCCC([NH])(O)C=O  C=CCCC([NH-])(O)C=O  46.3
[S]NC(=S)Nc1ccccc1  S=C(N[S-])Nc1ccccc1  62.4
C=CCCC(N)([O])C=O   C=CCCC(N)([O-])C=O   63.5
S=C([N]S)Nc1ccccc1  S=C([N-]S)Nc1ccccc1  67.1
S=C([N]c1ccccc1)NS  S=C([N-]c1ccccc1)NS  71.1